**Isomers, computed (isolated molecules, 298.15 K)**

C10H17P (±0.9 kJ/mol)

isomer: enthalpy above the lowest of these (kJ/mol)
- CP(C)[C@@H]1C[C@H]1/C=C\C1CC1: 0.0
- CP(C)[C@@H]1C[C@H]1/C=C/C1CC1: 1.1
- CP(C)[C@@H]1C[C@@H]1/C=C/C1CC1: 3.4
- CP(C)[C@@H]1C[C@@H]1/C=C\C1CC1: 4.1

C14H12N4OS (±1.3 kJ/mol)

- C[C@@H](/C=C/c1ccc2nnsc2c1)Oc1ccnnc1: 0.0
- C[C@@H](/C=C\c1ccc2nnsc2c1)Oc1ccnnc1: 5.0

C17H27N3OS (±1.3 kJ/mol)

- CN[C@@H]1SC[C@@H]2C[C@H]([C@@H](C)[C@]34CCCO[C@@H]3NC4)C[C@@]21C#N: 0.0
- CN[C@@H]1SC[C@@H]2C[C@@H]([C@H](C)[C@@]34CCCO[C@H]3NC4)C[C@@]21C#N: 5.1
- CN[C@@H]1SC[C@@H]2C[C@@H]([C@H](C)[C@@]34CCCO[C@H]3NC4)C[C@]21C#N: 12.7
- CN[C@@H]1SC[C@@H]2C[C@@H]([C@@H](C)[C@@]34CCCO[C@H]3NC4)C[C@]21C#N: 14.0

C10H16O4 (±1 kJ/mol)

- CC(C)(C)C(=O)/C=C/[C@@H](O)CC(=O)O: 0.0
- CC(C)(C)C(=O)/C=C\[C@@H](O)CC(=O)O: 3.2

C11H14F2 (±2 kJ/mol)

- CC(C)(C)c1ccc(C(F)F)cc1: 0.0
- CC(C)C[C@@H](F)c1ccc(F)cc1: 21.6

C4H7ClOS2 (±1.5 kJ/mol)

- O=C(CCCl)SCS: 0.0
- CC(=O)CSSCCl: 12.7
- CSCSC(=O)CCl: 23.1
- O=CCSSCCCl: 31.8
- CSCC(=S)OCCl: 70.4
- ClCSSC[C@@H]1CO1: 128.9